Heats of reaction (calculated, isolated molecules, 298.15 K, ±3 kJ/mol)

| reaction | reaction enthalpy (kJ/mol) | ΔG (kJ/mol) |
| --- | --- | --- |
| CC(=O)Nc1cc2cccc(C(C)=O)c2[nH]1 + O[N+](=O)[O-] = CC(=O)Nc1cc2ccc([N+](=O)[O-])c(C(C)=O)c2[nH]1 + O | -103 | -95 |
| CC(=O)Nc1cc2cccc(C(C)=O)c2[nH]1 + CO = COC(C)(O)c1cccc2cc(NC(C)=O)[nH]c12 | -20 | 37 |
| CC(C)c1cc(C(N)=O)no1 + O[N+](=O)[O-] = CC(C)c1onc(C(N)=O)c1[N+](=O)[O-] + O | -82 | -74 |
| CC(C)c1cc(C(N)=O)no1 + O = CC(C)c1cc(C(=O)O)no1 + N | 21 | 23 |
| C#CCc1ccc(CC=C)o1 + C = C#C + C=CCc1ccc(CC)o1 | 23 | 23 |
| C#CCc1ccc(CC=C)o1 + Br = C#CCc1ccc(CCCBr)o1 | -76 | -28 |
| CC(C)c1nc(N)c[nH]1 + C = CCC + Cc1nc(N)c[nH]1 | 17 | 7 |
| CC(C)c1nc(N)c[nH]1 + ClCl = CC(CCl)c1nc(N)c[nH]1 + Cl | -123 | -120 |
| CC12NCCC1CNCC2Cl + ClCl = CC12NCCC1C(Cl)NCC2Cl + Cl | -142 | -140 |
| CC12NCCC1CNCC2Cl + ClCl = CC12NCC(Cl)C1CNCC2Cl + Cl | -119 | -117 |